Bond dissociation enthalpy by substituent (calculated, gas phase, 298.15 K, from a machine-learned potential, ±0.019 eV)

| substituent | molecule | product | bond dissociation enthalpy (eV) |
| --- | --- | --- | --- |
| dimethylamino | CCCCCN(C)C | [CH2]C + [CH2]CCN(C)C | 3.828 |
| benzyl | CCCCCCc1ccccc1 | [CH2]C + [CH2]CCCc1ccccc1 | 3.829 |
| amino | CCCCCN | [CH2]C + [CH2]CCN | 3.829 |
| methyl | CCCCCC (hexane) | [CH2]C + [CH2]CCC | 3.830 |
| acetamido | CCCCCNC(C)=O | [CH2]C + [CH2]CCNC(C)=O | 3.831 |
| hydroxy | CCCCCO | [CH2]C + [CH2]CCO | 3.831 |
| H | CCCCC (pentane) | [CH2]C + [CH2]CC | 3.833 |
| ethyl | CCCCCCC | [CH2]C + [CH2]CCCC | 3.833 |
| cyclopropyl | CCCCCC1CC1 | [CH2]C + [CH2]CCC1CC1 | 3.833 |
| mercapto | CCCCCS | [CH2]C + [CH2]CCS | 3.835 |
| isopropyl | CCCCCC(C)C | [CH2]C + [CH2]CCC(C)C | 3.835 |
| hydroxymethyl | CCCCCCO | [CH2]C + [CH2]CCCO | 3.839 |
| tert-butyl | CCCCCC(C)(C)C | [CH2]C + [CH2]CCC(C)(C)C | 3.839 |
| phenyl | CCCCCc1ccccc1 | [CH2]C + [CH2]CCc1ccccc1 | 3.841 |
| acetyl | CCCCCC(C)=O | [CH2]C + [CH2]CCC(C)=O | 3.842 |
| methoxy | CCCCCOC | [CH2]C + [CH2]CCOC | 3.843 |
| carbamoyl | CCCCCC(N)=O | [CH2]C + [CH2]CCC(N)=O | 3.851 |
| bromo | CCCCCBr | [CH2]C + [CH2]CCBr | 3.852 |
| trifluoromethyl | CCCCCC(F)(F)F | [CH2]C + [CH2]CCC(F)(F)F | 3.856 |
| nitro | CCCCC[N+](=O)[O-] | [CH2]C + [CH2]CC[N+](=O)[O-] | 3.870 |